## Enthalpies of isomers, computed (gas phase, 298.15 K)

### C13H14F3N3O3SSi (±1.4 kJ/mol)

isomer,enthalpy above the lowest of these (kJ/mol)
CC(=O)C[Si@](C)(C/C=N\O)c1ccc2nsnc2c1OC(F)(F)F,0.0
CC(=O)C[Si@](C)(C/C=N/O)c1ccc2nsnc2c1OC(F)(F)F,2.3

### C15H24N2O4 (±4 kJ/mol)

isomer,enthalpy above the lowest of these (kJ/mol)
C=C[C@H]1[C@H](NO)[C@@H](C(C)=O)[C@@H]2C[C@@H](NC)[C@H](C(=O)OC)[C@H]12,230.1
C=C[C@H]1CO[C@H]2CCC[C@H]2[C@@H]1OC(=O)[C@@H]1NC[C@H](OC)N1,158.4
COC(=O)NC[C@]1(OC(=O)[C@H]2CC[C@H]3C[C@H]3C2)CCCN1,21.4
C[C@H]1C[C@@H]2CCN[C@]2(OC(=O)N2CCCCC2)O[C@H]1C=O,0.0

### C10H12 (±0.8 kJ/mol)

isomer,enthalpy above the lowest of these (kJ/mol)
C=CC[C@H]1[C@H]2C=CC=C[C@H]21,1.6
C=CC[C@@H]1[C@H]2C=CC=C[C@H]21,0.0

### C17H27N2OPS (±1.3 kJ/mol)

isomer,enthalpy above the lowest of these (kJ/mol)
CC(C)N(C[P@](C)S[C@H]1CCCCN1)C(=O)c1ccccc1,5.0
CC(C)N(C[P@](C)S[C@@H]1CCCCN1)C(=O)c1ccccc1,0.0

### C8H12O3 (±0.9 kJ/mol)

isomer,enthalpy above the lowest of these (kJ/mol)
C=CO[C@H](C)/C=C/C(=O)OC,0.0
C=CO[C@H](C)/C=C\C(=O)OC,1.7

### C7H10O2S (±0.8 kJ/mol)

isomer,enthalpy above the lowest of these (kJ/mol)
C=C[C@H](CO)S/C=C\C=O,7.4
C=C[C@H](CO)S/C=C/C=O,0.0